**Reaction thermochemistry (calculated, isolated molecules, 298.15 K, from a machine-learned potential, ±0.03 eV)**

reaction: ΔH (eV)
- Cc1ccc(CN(C)[N+](=O)[O-])cc1 + nitric acid (O[N+](=O)[O-]) ⇌ Cc1ccc(CN(C)[N+](=O)[O-])cc1[N+](=O)[O-] + water (O): -1.230
- Fc1ccnc(Cl)n1 + nitric acid (O[N+](=O)[O-]) ⇌ O=[N+]([O-])c1cc(F)nc(Cl)n1 + water (O): -1.021
- NC(=O)c1cc(C(=O)O)n[nH]1 + methane (C) ⇌ Cc1cc(C(=O)O)n[nH]1 + formamide (NC=O): 0.365
- COCC1CC1C=C(OC(F)(F)F)c1csnn1 + methane (C) ⇌ C=C(OC(F)(F)F)c1csnn1 + COCC1CC1C: 0.280
- CS(=O)(=O)C1CCC(C#N)C1 + chlorine (ClCl) ⇌ CS(=O)(=O)C1CCC(C#N)C1Cl + hydrogen chloride (Cl): -1.200
- CC(=O)Oc1cccc(S(C)(=O)=O)c1 + nitric acid (O[N+](=O)[O-]) ⇌ CC(=O)Oc1ccc([N+](=O)[O-])c(S(C)(=O)=O)c1 + water (O): -0.965